Acidities (computed, isolated molecules, 298.15 K, ±2 kJ/mol)

NC(=O)CNS(=O)(=O)CCl

ion formed: atom; deprotonation enthalpy (kJ/mol)
NC(=O)C[N-]S(=O)(=O)CCl: N; 1379.7
[NH-]C(=O)CNS(=O)(=O)CCl: N; 1426.1
NC(=O)CNS(=O)(=O)[CH-]Cl: C; 1457.8
NC(=O)[CH-]NS(=O)(=O)CCl: C; 1461.7

O=CCC(=O)Nc1cccc(O)c1

O=C[CH-]C(=O)Nc1cccc(O)c1: C; 1371.9
O=CCC(=O)[N-]c1cccc(O)c1: N; 1420.5
O=CCC(=O)Nc1cccc([O-])c1: O; 1436.4

NCCNC(=O)OC[N+](=O)[O-]

NCC[N-]C(=O)OC[N+](=O)[O-]: N; 1441.9
NCCNC(=O)O[CH-][N+](=O)[O-]: C; 1462.8

CCC(N=O)[N+](=O)[O-]

CC[C-](N=O)[N+](=O)[O-]: C; 1341.6

O=CC1CNCCO1

O=C[C-]1CNCCO1: C; 1516.0
O=CC1C[N-]CCO1: N; 1585.0

COCC(=O)C=C(O)CF

COCC(=O)C=C([O-])CF: O; 1404.9

CC(=O)Nc1ccc(C(C)=O)o1

CC(=O)[N-]c1ccc(C(C)=O)o1: N; 1392.0
[CH2-]C(=O)Nc1ccc(C(C)=O)o1: C; 1491.9
[CH2-]C(=O)c1ccc(NC(C)=O)o1: C; 1509.7